## Acidities, calculated (gas phase, 298.15 K, ±1.9 kJ/mol)

### N=CC=CB(O)O

| ion formed | atom | deprotonation enthalpy (kJ/mol) |
| --- | --- | --- |
| N=CC=CB([O-])O | O | 1470.7 |

### OC1CCN(O)CC1

| ion formed | atom | deprotonation enthalpy (kJ/mol) |
| --- | --- | --- |
| [O-]N1CCC(O)CC1 | O | 1552.6 |
| [O-]C1CCN(O)CC1 | O | 1555.4 |